**Calculated reaction enthalpies from bond strengths (gas phase, 298.15 K, bond dissociation enthalpies in kJ/mol, ±2 kJ/mol)**

OC=CC=NCO + hydrogen peroxide, OO -> OC=CC(O)=NCO + water, O; broken C-H in OC=CC=NCO 419.3, O-O in hydrogen peroxide, OO 209.5; formed C-O in OC=CC(O)=NCO 463.2, H-O in water, O 496.4; ΔH 628.8 - 959.6 = -330.8 kJ/mol

Nc1ccc(F)cc1 + methane, C -> fluoromethane, CF + aniline, Nc1ccccc1; broken F-C in Nc1ccc(F)cc1 528.7, C-H in methane, C 438.0; formed F-C in fluoromethane, CF 461.5, C-H in aniline, Nc1ccccc1 475.5; ΔH 966.7 - 937.0 = 29.7 kJ/mol